# Computed geometry and vibrations (gas phase, Å, at the energy minimum)

## OCC/C=C/C=C/C=C/c1cccs1, C12H14OS

28
OCC/C=C/C=C/C=C/c1cccs1
O -1.09 1.66 4.80
C -0.23 0.05 -2.72
H -1.49 -0.14 -0.35
H 1.24 -0.48 1.00
H -1.18 0.36 -5.36
C 0.46 0.15 -3.98
H 1.42 -0.20 -1.43
C -0.61 0.50 5.47
S 2.18 0.08 -4.12
H -1.31 0.12 -2.78
C 2.12 0.25 -5.82
C -0.05 -0.71 3.36
H -1.89 -0.87 4.43
C 0.84 0.35 -6.27
H -0.51 -1.62 5.24
C -0.41 -0.22 -0.28
C 0.34 -0.12 -1.51
C 0.16 -0.40 0.93
C -0.11 0.29 -5.22
C -0.60 -0.51 2.16
H 1.03 -0.79 3.44
H -0.72 1.65 3.91
H 0.45 0.61 5.71
H -1.68 -0.42 2.08
H 0.59 0.46 -7.32
H 3.04 0.26 -6.39
H -1.17 0.44 6.40
C -0.83 -0.76 4.64

Harmonic vibrations (cm^-1): 25, 32, 46, 53, 104, 121, 142, 178, 208, 246, 266, 301, 335, 368, 388, 417, 466, 509, 532, 556, 585, 647, 706, 706, 768, 798, 827, 856, 872, 877, 893, 915, 923, 940, 982, 1004, 1024, 1063, 1092, 1099, 1117, 1163, 1170, 1197, 1216, 1234, 1239, 1268, 1303, 1320, 1324, 1330, 1344, 1372, 1380, 1404, 1430, 1472, 1480, 1520, 1557, 1641, 1668, 1694, 3005, 3036, 3092, 3107, 3130, 3137, 3138, 3143, 3149, 3153, 3210, 3226, 3255, 3804
Zero-point energy: 600 kJ/mol
Entropy at 298.15 K (vibrations below 60 cm^-1 counted as 60): 511.5 J/(mol K)
Rotational constants (GHz): 2.499, 0.139, 0.137

## C#C[C@@H]1C[C@H](C2CC2)CCC1=O, C11H14O

26
C#C[C@@H]1C[C@H](C2CC2)CCC1=O
H -3.06 0.29 -0.57
H -1.09 0.17 1.49
C 2.21 0.74 0.68
C -1.38 -1.11 -0.91
C -2.14 -0.93 -2.18
H -1.14 -2.13 -0.63
H 0.18 -1.03 1.35
C 1.00 -0.37 -1.21
O 3.27 0.57 1.24
H 1.34 -1.37 -0.92
C 1.07 1.03 2.87
H -3.55 -1.47 -0.54
H 0.55 1.98 1.08
H -1.93 -0.05 -2.77
H -0.69 0.89 -0.85
H 1.29 1.05 5.12
C 1.18 1.04 4.07
H 1.74 1.65 -1.18
H 3.03 0.44 -1.26
C -0.33 -0.09 -0.52
C 2.06 0.66 -0.82
H 0.86 -0.38 -2.29
C -2.83 -0.73 -0.86
C -0.15 -0.05 0.99
H -2.40 -1.81 -2.76
C 0.90 1.00 1.42

Harmonic vibrations (cm^-1): 60, 68, 93, 126, 158, 170, 216, 296, 339, 366, 392, 411, 458, 464, 543, 594, 652, 655, 699, 754, 781, 832, 843, 872, 892, 917, 944, 986, 1006, 1025, 1050, 1067, 1076, 1091, 1114, 1134, 1138, 1160, 1188, 1202, 1225, 1252, 1267, 1285, 1307, 1314, 1345, 1366, 1384, 1389, 1438, 1474, 1478, 1492, 1506, 1520, 1786, 2182, 2985, 3013, 3026, 3032, 3037, 3086, 3095, 3122, 3140, 3143, 3147, 3227, 3240, 3465
Zero-point energy: 584 kJ/mol
Entropy at 298.15 K (vibrations below 60 cm^-1 counted as 60): 444.5 J/(mol K)
Rotational constants (GHz): 1.693, 0.578, 0.453

## CC(C)[C@@]1(Br)CCOCO1, C7H13BrO2

23
CC(C)[C@@]1(Br)CCOCO1
O 1.08 2.60 0.64
H 0.60 3.18 -1.24
C 0.92 2.27 -0.74
C 0.21 -0.01 0.04
C 1.51 1.47 1.33
H -0.22 -1.77 2.09
C -0.11 1.17 -0.88
H -1.51 -2.72 1.35
C -1.49 -1.52 -1.12
H 1.61 1.75 2.38
H 1.88 1.96 -1.16
O 0.56 0.42 1.30
C -0.61 -2.14 1.15
H -1.72 -0.38 0.67
H -0.17 0.84 -1.92
H -1.08 1.55 -0.57
H -2.35 -2.15 -0.93
H -1.81 -0.72 -1.79
H -0.74 -2.12 -1.63
Br 1.78 -0.98 -0.80
H 2.46 1.10 0.92
C -0.95 -0.99 0.20
H 0.12 -2.80 0.70

Harmonic vibrations (cm^-1): 76, 126, 174, 177, 217, 221, 239, 281, 325, 335, 400, 427, 452, 500, 512, 573, 679, 808, 882, 910, 940, 954, 979, 1012, 1043, 1072, 1085, 1120, 1134, 1176, 1193, 1237, 1245, 1255, 1285, 1340, 1349, 1369, 1384, 1402, 1409, 1424, 1446, 1468, 1497, 1500, 1508, 1512, 1524, 1527, 3015, 3019, 3029, 3045, 3046, 3049, 3120, 3122, 3126, 3129, 3132, 3144, 3166
Zero-point energy: 519 kJ/mol
Entropy at 298.15 K (vibrations below 60 cm^-1 counted as 60): 420.0 J/(mol K)
Rotational constants (GHz): 1.238, 0.838, 0.695